Bonds broken and formed (calculated, isolated molecules, 298.15 K, bond dissociation enthalpies in kcal/mol, from a machine-learned potential, ±0.5 kcal/mol):

CSC=CCC(C)=O + Cl (hydrogen chloride) -> CCl (chloromethane) + CSC=CCC=O; broken C-C in CSC=CCC(C)=O 85.0, Cl-H in Cl (hydrogen chloride) 103.0; formed C-Cl in CCl (chloromethane) 83.6, C-H in CSC=CCC=O 89.6; ΔH 188.0 - 173.2 = 14.8 kcal/mol